# Acidities of CS(=O)C1=NOCC1 (calculated, isolated molecules, 298.15 K, machine-learned potential, ±0.5 kcal/mol)

ion formed	atom	deprotonation enthalpy (kcal/mol)
[CH2-]S(=O)C1=NOCC1	C	368.4